# Calculated geometry (gas phase, Å, at the energy minimum)

## O=C1N[C@H]([N+](=O)[O-])[C@@H]1CF, C4H5FN2O3

15
O=C1N[C@H]([N+](=O)[O-])[C@@H]1CF C4H5FN2O3
O -0.021 0.109 2.732
N 0.594 0.810 -1.480
H 1.691 -0.816 -0.838
O 0.881 1.983 -1.353
H -2.334 -0.837 0.667
H 2.061 1.173 1.040
C -0.224 -0.796 0.367
H -0.117 -1.874 0.475
O 0.064 0.290 -2.449
C -1.624 -0.450 -0.062
N 1.355 0.482 0.846
C 0.972 -0.145 -0.376
F -1.758 0.927 -0.106
H -1.847 -0.840 -1.053
C 0.306 -0.015 1.591

Rotational constants (GHz): 2.133, 1.234, 1.000

## C1CC[C@H]2CCCS[C@H]2OC1, C9H16OS

27
C1CC[C@H]2CCCS[C@H]2OC1 C9H16OS
H 0.872 1.785 0.030
C 0.953 -2.023 -0.920
H -1.452 -0.443 -2.907
C -0.971 -0.271 0.299
C 1.469 -0.859 -0.070
O -1.042 0.182 -1.039
C 0.876 1.311 1.016
C -1.100 -0.884 -1.976
H -1.475 2.664 0.469
H 0.445 -0.632 1.819
H 0.902 -0.872 -2.722
H 0.076 -2.417 -2.856
C 0.241 -1.563 -2.193
H 2.289 -1.206 0.562
C -1.437 2.189 1.450
H -1.849 -1.613 -1.646
H 1.809 -2.630 -1.218
H 0.389 3.129 2.053
S -2.198 0.555 1.338
H -2.074 2.757 2.127
H 1.910 1.328 1.369
C 0.451 -0.146 0.839
H 1.901 -0.122 -0.752
H -0.002 1.667 2.955
C -0.008 2.115 1.959
H 0.307 -2.683 -0.333
H -1.284 -1.318 0.347

Rotational constants (GHz): 1.680, 0.760, 0.613

## Cc1ccc(Cl)cc1N[C@H]1SC[C@H]1S(C)(=O)=O, C11H14ClNO2S2

31
Cc1ccc(Cl)cc1N[C@H]1SC[C@H]1S(C)(=O)=O C11H14ClNO2S2
Cl 1.881 1.790 4.427
O -1.251 -0.628 -2.482
H 1.282 1.398 -2.030
H 2.023 -0.170 -1.759
S -2.396 1.108 1.131
H -2.889 -1.739 0.403
H 0.057 0.576 2.683
H 0.004 -2.546 -0.878
C 2.104 0.891 -1.518
S -1.975 -1.627 -1.740
H -0.179 0.233 -0.923
C 0.902 0.888 2.088
H -1.046 -0.907 1.617
C -2.382 -0.945 -0.143
C 3.058 1.986 2.006
C 0.956 0.665 0.713
H 3.866 2.492 2.512
C -0.872 -2.953 -1.377
H 3.035 1.267 -1.935
C 2.058 1.120 -0.036
O -3.187 -2.162 -2.283
H -4.325 0.121 -0.091
H -0.605 -3.388 -2.337
C 1.960 1.537 2.714
C 3.085 1.773 0.629
H -3.125 0.841 -1.196
H -1.388 -3.684 -0.761
H 3.935 2.122 0.058
C -1.263 -0.326 0.724
N -0.053 -0.032 0.045
C -3.270 0.299 -0.264

Rotational constants (GHz): 0.652, 0.196, 0.167

## Cc1ccc(Cl)cc1N[C@H]1SC[C@@H]1S(C)(=O)=O, C11H14ClNO2S2

31
Cc1ccc(Cl)cc1N[C@H]1SC[C@@H]1S(C)(=O)=O C11H14ClNO2S2
O 2.728 -1.296 -3.606
C 2.526 0.826 -2.101
C -0.499 -0.429 2.192
C -0.819 0.375 1.099
H 0.160 -0.837 -2.566
H 1.908 1.256 -2.884
C -1.638 1.506 1.265
O 3.319 -1.477 -1.198
N -0.321 0.096 -0.186
H -0.996 0.304 -0.909
H 0.100 -1.320 2.084
C -2.105 1.803 2.537
H 1.436 -3.444 -1.624
S -0.589 -2.736 -0.449
H -2.599 1.821 -0.642
H -2.557 3.235 0.401
S 2.495 -0.933 -2.239
C 0.806 -1.358 -1.858
C 0.550 -2.870 -1.881
H 3.566 1.116 -2.234
C 0.362 -1.123 -0.417
C -1.784 1.021 3.644
H -2.734 2.674 2.671
Cl -0.569 -1.095 4.796
H -1.092 2.709 -0.433
H 0.095 -3.251 -2.788
H 1.196 -1.225 0.276
H 2.171 1.109 -1.113
C -1.988 2.364 0.085
C -0.980 -0.087 3.450
H -2.150 1.265 4.629

Rotational constants (GHz): 0.575, 0.185, 0.167